## Calculated vibrations (gas phase, harmonic)

### C[C@@H](Br)CC(F)F, C4H7BrF2

Vibrational wavenumbers, cm⁻¹: 54, 104, 139, 248, 272, 299, 364, 451, 512, 551, 594, 874, 941, 989, 1066, 1081, 1142, 1154, 1167, 1224, 1293, 1309, 1383, 1411, 1420, 1448, 1471, 1495, 1504, 3040, 3050, 3106, 3114, 3124, 3130, 3146
Zero-point energy: 285.1 kJ/mol
Entropy at 298.15 K (vibrations below 60 cm^-1 counted as 60): 379.3 J/(mol K)
Rotational constants (GHz): 2.687, 0.907, 0.787

### O=C(Nc1ccnnc1)c1nccnn1, C8H6N6O

Vibrational wavenumbers, cm⁻¹: 40, 45, 73, 93, 146, 219, 239, 295, 346, 368, 386, 427, 473, 532, 600, 640, 677, 678, 729, 759, 760, 834, 871, 878, 894, 913, 927, 1001, 1007, 1012, 1030, 1066, 1070, 1113, 1116, 1173, 1183, 1200, 1299, 1326, 1331, 1379, 1391, 1454, 1484, 1566, 1578, 1592, 1620, 1630, 1781, 3164, 3186, 3194, 3214, 3259, 3559
Zero-point energy: 387.7 kJ/mol
Entropy at 298.15 K (vibrations below 60 cm^-1 counted as 60): 451.7 J/(mol K)
Rotational constants (GHz): 2.128, 0.285, 0.251

### C[C@@H](c1cc(N)nn1C(=O)O)[C@@H]1CCc2onnc21, C11H13N5O3

Vibrational wavenumbers, cm⁻¹: 34, 47, 59, 101, 113, 123, 130, 169, 204, 230, 246, 249, 276, 293, 306, 352, 368, 397, 433, 444, 465, 486, 595, 604, 614, 647, 657, 675, 702, 717, 724, 727, 734, 771, 784, 803, 832, 842, 923, 931, 982, 1005, 1017, 1022, 1053, 1086, 1121, 1131, 1133, 1142, 1195, 1209, 1225, 1234, 1255, 1276, 1286, 1308, 1326, 1336, 1357, 1385, 1416, 1422, 1429, 1455, 1459, 1487, 1502, 1503, 1509, 1520, 1544, 1628, 1630, 1669, 1849, 3041, 3052, 3070, 3074, 3104, 3121, 3123, 3136, 3138, 3265, 3578, 3578, 3686
Zero-point energy: 657.2 kJ/mol
Entropy at 298.15 K (vibrations below 60 cm^-1 counted as 60): 539.9 J/(mol K)
Rotational constants (GHz): 0.769, 0.241, 0.205

### CCOC1(NC(=O)c2oncc2Oc2ccccc2)CCCC1, C17H20N2O4

Vibrational wavenumbers, cm⁻¹: 17, 28, 40, 50, 58, 77, 87, 96, 103, 133, 145, 180, 200, 210, 233, 249, 270, 318, 332, 339, 362, 368, 385, 418, 458, 505, 523, 538, 570, 574, 615, 629, 639, 661, 686, 702, 746, 756, 766, 795, 801, 829, 838, 840, 843, 874, 892, 895, 912, 916, 937, 950, 968, 975, 983, 1003, 1018, 1031, 1044, 1048, 1064, 1101, 1112, 1125, 1137, 1153, 1172, 1184, 1189, 1195, 1199, 1226, 1229, 1242, 1254, 1267, 1288, 1306, 1311, 1326, 1332, 1340, 1350, 1353, 1374, 1401, 1430, 1441, 1482, 1489, 1492, 1493, 1497, 1502, 1508, 1525, 1526, 1535, 1554, 1640, 1643, 1656, 1752, 3014, 3047, 3056, 3060, 3069, 3077, 3084, 3104, 3119, 3127, 3133, 3133, 3139, 3188, 3195, 3205, 3211, 3216, 3259, 3584
Zero-point energy: 926.3 kJ/mol
Entropy at 298.15 K (vibrations below 60 cm^-1 counted as 60): 629.0 J/(mol K)
Rotational constants (GHz): 0.318, 0.243, 0.157

### CO[C@@H]1CN(OC)CCO1, C6H13NO3

Vibrational wavenumbers, cm⁻¹: 25, 89, 96, 140, 196, 204, 259, 314, 330, 356, 383, 445, 506, 558, 603, 744, 823, 867, 902, 941, 976, 1057, 1065, 1092, 1101, 1112, 1149, 1178, 1184, 1187, 1215, 1218, 1231, 1256, 1308, 1315, 1363, 1386, 1401, 1405, 1424, 1465, 1479, 1486, 1492, 1498, 1501, 1509, 1517, 1521, 2992, 3002, 3013, 3024, 3030, 3048, 3088, 3094, 3098, 3117, 3129, 3136, 3150
Zero-point energy: 525.1 kJ/mol
Entropy at 298.15 K (vibrations below 60 cm^-1 counted as 60): 418.6 J/(mol K)
Rotational constants (GHz): 2.449, 0.881, 0.755